**Bond dissociation enthalpies (calculated, gas phase, 298.15 K, ±2 kJ/mol)**

CSc1ncc[nH]1:

bond: radicals formed | bond dissociation enthalpy (kJ/mol)
- C-S: [CH3] + [S]c1ncc[nH]1 | 268.6
- C-S: C[S] + [c]1ncc[nH]1 | 383.3
- C-H: [CH2]Sc1ncc[nH]1 + [H] | 399.6
- C-H: CSc1n[c]c[nH]1 + [H] | 492.4
- C-H: CSc1nc[c][nH]1 + [H] | 503.9
- N-H: CSC1=NC=C[N]1 + [H] | 361.9

O=C(O)C=Cc1ccc(F)cc1:

- C-O: O=[C]C=Cc1ccc(F)cc1 + [OH] | 454.8
- C-C: O=[C]O + [CH]=Cc1ccc(F)cc1 | 442.0
- C-C: [CH]=CC(=O)O + Fc1cc[c]cc1 | 499.9
- C-F: O=C(O)C=Cc1cc[c]cc1 + [F] | 530.0
- O-H: [O]C(=O)C=Cc1ccc(F)cc1 + [H] | 459.2
- C-H: O=C(O)[C]=Cc1ccc(F)cc1 + [H] | 470.9
- C-H: O=C(O)C=[C]c1ccc(F)cc1 + [H] | 443.2
- C-H: O=C(O)C=Cc1[c]cc(F)cc1 + [H] | 471.5
- C-H: O=C(O)C=Cc1c[c]c(F)cc1 + [H] | 482.5

Oc1ccc(F)c(C2CC2)c1:

- C-O: [OH] + Fc1cc[c]cc1C1CC1 | 464.7
- C-F: Oc1cc[c]c(C2CC2)c1 + [F] | 525.2
- C-C: Oc1c[c]c(F)cc1 + [CH]1CC1 | 480.8
- O-H: [O]c1ccc(F)c(C2CC2)c1 + [H] | 358.8
- C-H: Oc1[c]cc(F)c(C2CC2)c1 + [H] | 476.6
- C-H: Oc1c[c]c(F)c(C2CC2)c1 + [H] | 481.4
- C-H: Oc1ccc(F)c([C]2CC2)c1 + [H] | 409.8
- C-H: Oc1ccc(F)c(C2[CH]C2)c1 + [H] | 453.5
- C-H: Oc1[c]c(C2CC2)c(F)cc1 + [H] | 473.6

CCC(C)(C)CN:

- C-C: [CH3] + [CH2]C(C)(C)CN | 371.3
- C-C: [CH2]C + C[C](C)CN | 357.9
- C-C: CC[C](C)CN + [CH3] | 364.6
- C-C: CC[C](C)C + [CH2]N | 331.3
- C-N: [CH2]C(C)(C)CC + [NH2] | 360.8
- C-H: [CH2]CC(C)(C)CN + [H] | 420.8
- C-H: C[CH]C(C)(C)CN + [H] | 412.1
- C-H: [CH2]C(C)(CC)CN + [H] | 425.3
- C-H: CCC(C)(C)[CH]N + [H] | 386.1
- N-H: CCC(C)(C)C[NH] + [H] | 413.9

C#CCCC(=NC)NC(C)=O:

- C-C: [C]#C + [CH2]CC(=NC)NC(C)=O | 526.0
- C-C: C#C[CH2] + [CH2]C(=NC)NC(C)=O | 291.1
- C-C: C#CC[CH2] + CN=[C]NC(C)=O | 374.0
- C-N: C#CCCC(=[N])NC(C)=O + [CH3] | 327.7
- C-N: C#CCC[C]=NC + CC([NH])=O | 409.8
- C-N: C#CCCC([NH])=NC + C[C]=O | 368.4
- C-C: C#CCCC(=NC)N[C]=O + [CH3] | 369.2
- C-H: [C]#CCCC(=NC)NC(C)=O + [H] | 557.6
- C-H: C#C[CH]CC(=NC)NC(C)=O + [H] | 373.2
- C-H: C#CC[CH]C(=NC)NC(C)=O + [H] | 388.4
- C-H: C#CCCC(=N[CH2])NC(C)=O + [H] | 370.2
- N-H: C#CCCC([N]C(C)=O)=NC + [H] | 422.8
- C-H: C#CCCC(=NC)NC([CH2])=O + [H] | 410.7

CC(C)(C)CNC(=O)NCCc1ccccc1:

- C-C: [CH3] + C[C](C)CNC(=O)NCCc1ccccc1 | 365.1
- C-C: C[C](C)C + [CH2]NC(=O)NCCc1ccccc1 | 341.6
- C-N: [CH2]C(C)(C)C + [NH]C(=O)NCCc1ccccc1 | 386.4
- C-N: CC(C)(C)C[NH] + O=[C]NCCc1ccccc1 | 395.8
- C-N: CC(C)(C)CN[C]=O + [NH]CCc1ccccc1 | 399.2
- C-N: CC(C)(C)CNC([NH])=O + [CH2]Cc1ccccc1 | 387.3
- C-C: [CH2]NC(=O)NCC(C)(C)C + [CH2]c1ccccc1 | 306.4
- C-C: [CH2]CNC(=O)NCC(C)(C)C + [c]1ccccc1 | 440.8
- C-H: [CH2]C(C)(C)CNC(=O)NCCc1ccccc1 + [H] | 425.6
- C-H: CC(C)(C)[CH]NC(=O)NCCc1ccccc1 + [H] | 396.2
- N-H: CC(C)(C)C[N]C(=O)NCCc1ccccc1 + [H] | 427.1
- N-H: CC(C)(C)CNC(=O)[N]CCc1ccccc1 + [H] | 430.5
- C-H: CC(C)(C)CNC(=O)N[CH]Cc1ccccc1 + [H] | 395.0
- C-H: CC(C)(C)CNC(=O)NC[CH]c1ccccc1 + [H] | 378.7
- C-H: CC(C)(C)CNC(=O)NCCc1[c]cccc1 + [H] | 470.0
- C-H: CC(C)(C)CNC(=O)NCCc1c[c]ccc1 + [H] | 470.4
- C-H: CC(C)(C)CNC(=O)NCCc1cc[c]cc1 + [H] | 472.2

COC(=O)CC=Cc1cccc(O)c1:

- C-O: [CH3] + [O]C(=O)CC=Cc1cccc(O)c1 | 367.6
- C-O: C[O] + O=[C]CC=Cc1cccc(O)c1 | 419.2
- C-C: CO[C]=O + [CH2]C=Cc1cccc(O)c1 | 310.8
- C-C: [CH2]C(=O)OC + [CH]=Cc1cccc(O)c1 | 405.5
- C-C: [CH]=CCC(=O)OC + Oc1c[c]ccc1 | 489.5
- C-O: COC(=O)CC=Cc1c[c]ccc1 + [OH] | 467.0
- C-H: [CH2]OC(=O)CC=Cc1cccc(O)c1 + [H] | 418.7
- C-H: COC(=O)[CH]C=Cc1cccc(O)c1 + [H] | 321.5
- C-H: COC(=O)C[C]=Cc1cccc(O)c1 + [H] | 458.2
- C-H: COC(=O)CC=[C]c1cccc(O)c1 + [H] | 439.7
- C-H: COC(=O)CC=Cc1[c]ccc(O)c1 + [H] | 475.1
- C-H: COC(=O)CC=Cc1c[c]cc(O)c1 + [H] | 472.9
- C-H: COC(=O)CC=Cc1cc[c]c(O)c1 + [H] | 476.4
- O-H: COC(=O)CC=Cc1cccc([O])c1 + [H] | 366.3
- C-H: COC(=O)CC=Cc1[c]c(O)ccc1 + [H] | 467.7

C#CC1CCN(OC(C)=O)C1:

- C-C: [C]#C + CC(=O)ON1C[CH]CC1 | 512.7
- N-O: C#CC1CC[N]C1 + CC([O])=O | 213.2
- C-O: C#CC1CCN([O])C1 + C[C]=O | 271.9
- C-C: C#CC1CCN(O[C]=O)C1 + [CH3] | 381.7
- C-H: [C]#CC1CCN(OC(C)=O)C1 + [H] | 557.8
- C-H: C#C[C]1CCN(OC(C)=O)C1 + [H] | 360.2
- C-H: C#CC1[CH]CN(OC(C)=O)C1 + [H] | 413.2
- C-H: C#CC1C[CH]N(OC(C)=O)C1 + [H] | 389.7
- C-H: C#CC1CCN(OC([CH2])=O)C1 + [H] | 413.9
- C-H: C#CC1[CH]N(OC(C)=O)CC1 + [H] | 392.5